Isomers (computed, isolated molecules, 298.15 K)

C15H27ClN3O2PS (±0.014 eV)

isomer: relative enthalpy (eV)
C=C[C@H]1CN[C@H](OP(C)C)SC[C@]1(Cl)CC(=O)[C@H]1CC[C@H](N)N1: 0.162
C=C[C@H]1CN[C@H](OP(C)C)SC[C@@]1(Cl)CC(=O)[C@@H]1CC[C@H](N)N1: 0.142
C=C[C@H]1CN[C@H](OP(C)C)SC[C@@]1(Cl)CC(=O)[C@H]1CC[C@H](N)N1: 0.112
C=C[C@H]1CN[C@H](OP(C)C)SC[C@]1(Cl)CC(=O)[C@@H]1CC[C@@H](N)N1: 0.000

C9H10BrNOS (±0.02 eV)

CSCNC(=O)c1cccc(Br)c1: 0.088
CS[C@H](Br)NC(=O)c1ccccc1: 0.083
CSc1cccc(C(=O)NCBr)c1: 0.006
CSCC(=O)Nc1cccc(Br)c1: 0.000

C9H13BClN3O5 (±0.013 eV)

O/N=C\c1cc([C@H](NO)B(O)O)cc(CCl)c1NO: 0.176
O/N=C/c1cc([C@H](NO)B(O)O)cc(CCl)c1NO: 0.000

C14H19N3OS2 (±0.013 eV)

NC[C@H]1Cc2ccc(C(=O)C[C@@]3(N)C[C@@H](S)S3)nc2C1: 0.147
NC[C@H]1Cc2ccc(C(=O)C[C@]3(N)C[C@@H](S)S3)nc2C1: 0.042
NC[C@H]1Cc2ccc(C(=O)C[C@]3(N)C[C@H](S)S3)nc2C1: 0.035
NC[C@H]1Cc2ccc(C(=O)C[C@@]3(N)C[C@H](S)S3)nc2C1: 0.000

C8H14O (±0.018 eV)

CC(C)[C@H]1C=C(CO)C1: 1.046
CCC1=CCC[C@H]1OC: 0.393
CCC1=CCC[C@H]1CO: 0.000

C11H19NO2 (±0.01 eV)

CC(C)(C)[C@H]1C[C@@H](C(N)=O)CCC1=O: 0.004
CC(C)(C)[C@H]1C[C@H](C(N)=O)CCC1=O: 0.000

C5H8O4S2 (±0.009 eV)

CS(=O)(=O)/C=C\C(=O)OCS: 0.152
CS(=O)(=O)/C=C/C(=O)OCS: 0.000

C9H12N2 (±0.009 eV)

N[C@H]1N[C@H]1Cc1ccccc1: 0.070
N[C@H]1N[C@@H]1Cc1ccccc1: 0.000